Proton affinities of C=CN(C)CNC(C)=O, computed (isolated molecules, 298.15 K, ±0.5 kcal/mol)

| ion formed | atom | proton affinity (kcal/mol) |
| --- | --- | --- |
| C=C[NH+](C)CNC(C)=O | N | 224.9 |
| C=CN(C)CNC(C)=[OH+] | O | 218.8 |